Enthalpies of isomers (calculated, gas phase, 298.15 K):

**C17H26N2O4S (±0.015 eV)**

isomer: enthalpy above the lowest of these (eV)
O=S(=O)(CNC[C@H]1C[C@H]2CCCC[C@@H]2O1)c1ccc(CCO)cn1: 0.000
O=S(=O)(CNC[C@H]1C[C@@H]2CCCC[C@@H]2O1)c1ccc(CCO)cn1: 0.055
O=S(=O)(CNC[C@H]1C[C@H]2CCCC[C@H]2O1)c1ccc(CCO)cn1: 0.120
O=S(=O)(CNC[C@H]1C[C@@H]2CCCC[C@H]2O1)c1ccc(CCO)cn1: 0.181

**C6H10N2S (±0.018 eV)**

CCc1nc(CN)cs1: 0.000
CC(C)(C)c1csnn1: 0.643
CCN(C)c1cnsc1: 0.739
CCN[C@]1(C#N)C[C@H]1S: 1.390

**C8H8FN3O2S (±0.011 eV)**

OCCc1nc2c(c(/C(F)=N/O)n1)SC2: 0.000
OCCc1nc2c(c(/C(F)=N\O)n1)SC2: 0.113

**C4H9ClO2S (±0.008 eV)**

CS[C@H](O)[C@@H](O)CCl: 0.000
CS[C@H](O)[C@H](O)CCl: 0.016

**C6H11NO3 (±0.02 eV)**

CC(=O)N[C@H]1CCOCO1: 0.000
COC(=O)[C@H]1C[C@H](CO)N1: 0.829

**C9H18ClNO2 (±0.01 eV)**

CCO[C@]1(OC)CC[C@H](Cl)C[C@H]1N: 0.000
CCO[C@]1(OC)CC[C@@H](Cl)C[C@H]1N: 0.071
CCO[C@]1(OC)CC[C@H](Cl)C[C@@H]1N: 0.104
CCO[C@]1(OC)CC[C@@H](Cl)C[C@@H]1N: 0.112

**C9H10N2O (±0.02 eV)**

N#C[C@H](CCO)c1ccccn1: 0.000
CC#Cc1ccnc(CCO)n1: 1.293

**C4H9NO4 (±0.018 eV)**

CC(=O)O[C@](N)(O)CO: 0.000
NC[C@H](O)C(=O)OCO: 0.502
N[C@H](O)C(=O)OCCO: 0.662
O=[N+]([O-])C[C@H](O)CCO: 3.405
COC[C@H](O)C[N+](=O)[O-]: 3.879
COC(C[N+](=O)[O-])OC: 4.156